Reaction energies, computed (gas phase, 298.15 K, ±0.8 kcal/mol)

reaction: type | reaction enthalpy (kcal/mol) | ΔG (kcal/mol)
- CCN(C=O)COc1ccccc1 + ClCl = CCN(C=O)COc1cccc(Cl)c1 + Cl: chlorination of the aromatic ring | -28.2 | -28.2
- [N-]=[N+]=NC(=O)c1cccc(CO)c1 + ClCl = [N-]=[N+]=NC(=O)c1cccc(CO)c1Cl + Cl: chlorination of the aromatic ring | -24.0 | -22.9
- CC(C)C1COC(C2CC2)C1 + C = CC + CCC1COC(C2CC2)C1: exchange of groups with methane | 4.4 | 3.1